Computed electron affinities of radicals (isolated molecules, 298.15 K, machine-learned potential, ±1.9 kJ/mol):

radical: anion | electron affinity (kJ/mol)
[NH]N1CCCC1=O: [NH-]N1CCCC1=O | 87.9
[NH]N1CC(S)CC1=O: [NH-]N1CC(S)CC1=O | 112.5
NN1CC[CH]C1=O: NN1CC[CH-]C1=O | 153.2
[O]N1CC(Br)CC1=O: O=C1CC(Br)CN1[O-] | 192.6
NN1CC(S)[CH]C1=O: NN1CC(S)[CH-]C1=O | 199.0
O=C1CC(Br)CN1[S]: O=C1CC(Br)CN1[S-] | 228.4
O=C1[CH]C(CO)CN1F: O=C1[CH-]C(CO)CN1F | 234.5
NN1CC([S])CC1=O: NN1CC([S-])CC1=O | 250.4
[O]CC1CC(=O)N(F)C1: O=C1CC(C[O-])CN1F | 255.8